## Calculated reaction enthalpies from bond strengths (gas phase, 298.15 K, bond dissociation enthalpies in kJ/mol, ±1.8 kJ/mol)

CC(N)(O)O + C → CCC(N)(O)O + [H][H]: ΔH 53.6 kJ/mol
  broken: C-H in CC(N)(O)O 431.5, C-H in C 438.0
  formed: C-C in CCC(N)(O)O 380.5, H-H in [H][H] 435.4